Conformers (calculated, gas phase, atoms numbered as in the SMILES, hydrogens last, from a machine-learned potential, ±0.1 kcal/mol):

C=CO[C@H]1C[C@@H](C(=O)OC)[C@H](C(C)(C)C)[C@H]2CCN(C=C)[C@@]12N:

conformer: shape, ΔE (kcal/mol)
1: C1-C2-O3-C4 -4°; C2-O3-C4-C5 78°; C5-C6-C7-O8 -113°; C6-C7-O9-C10 180°; C6-C11-C12-C13 -49°, 0.00
2: C1-C2-O3-C4 -160°; C2-O3-C4-C5 77°; C5-C6-C7-O8 -91°; C6-C7-O9-C10 -176°; C6-C11-C12-C13 -64°, 0.90
3: C1-C2-O3-C4 -2°; C2-O3-C4-C5 80°; C5-C6-C7-O8 -92°; C6-C7-O9-C10 -176°; C6-C11-C12-C13 -64°, 1.02
4: C1-C2-O3-C4 167°; C2-O3-C4-C5 156°; C5-C6-C7-O8 60°; C6-C7-O9-C10 178°; C6-C11-C12-C13 72°, 2.02
5: C1-C2-O3-C4 167°; C2-O3-C4-C5 -35°; C5-C6-C7-O8 -108°; C6-C7-O9-C10 -179°; C6-C11-C12-C13 -64°, 3.11

CC(=O)OC[C@H](N)CCN:

1: C1-C2-O4-C5 -180°; C2-O4-C5-C6 -86°; O4-C5-C6-N7 -64°; C5-C6-N7-H17 50°; C5-C6-C8-C9 169°, 0.00
2: C1-C2-O4-C5 -179°; C2-O4-C5-C6 -100°; O4-C5-C6-N7 61°; C5-C6-N7-H17 -73°; C5-C6-C8-C9 -173°; hydrogen bond N10-H···N7 2.27 Å, 0.82
3: C1-C2-O4-C5 -179°; C2-O4-C5-C6 -86°; O4-C5-C6-N7 -62°; C5-C6-N7-H17 171°; C5-C6-C8-C9 -178°, 1.27
4: C1-C2-O4-C5 -179°; C2-O4-C5-C6 177°; O4-C5-C6-N7 -59°; C5-C6-N7-H17 54°; C5-C6-C8-C9 -171°, 1.42
5: C1-C2-O4-C5 179°; C2-O4-C5-C6 101°; O4-C5-C6-N7 -57°; C5-C6-N7-H17 68°; C5-C6-C8-C9 -167°, 1.52

C1COC[C@H]2[C@H](C1)CC[C@H]1NCNC[C@H]21:

1: C4 on C5 equatorial; C7 on C6 equatorial; N11 on C10 equatorial; C14 on C15 equatorial; C9 on C10 equatorial; C5 on C15 equatorial, 0.00
2: C4 on C5 equatorial; C7 on C6 equatorial; N11 on C10 equatorial; C14 on C15 equatorial; C9 on C10 equatorial; C5 on C15 equatorial, 0.60
3: differs in other angles, 6.20
4: differs in other angles, 7.33